**Bonds broken and formed (computed, gas phase, 298.15 K, bond dissociation enthalpies in kJ/mol, ±3 kJ/mol)**

CC(=O)c1nc2ccc(S(C)(=O)=O)cc2[nH]1 + F -> CC(=O)F + CS(=O)(=O)c1ccc2nc[nH]c2c1
Broken: C-C in CC(=O)c1nc2ccc(S(C)(=O)=O)cc2[nH]1 438, F-H in F 570
Formed: C-F in CC(=O)F 509, C-H in CS(=O)(=O)c1ccc2nc[nH]c2c1 486
ΔH = 1008 - 995 = 13 kJ/mol

CC(=O)Nc1cc2ccc(C(F)(F)F)cc2o1 + OO -> Oc1cc2ccc(C(F)(F)F)cc2o1 + CC(=O)NO
Broken: C-N in CC(=O)Nc1cc2ccc(C(F)(F)F)cc2o1 499, O-O in OO 210
Formed: C-O in Oc1cc2ccc(C(F)(F)F)cc2o1 503, N-O in CC(=O)NO 294
ΔH = 709 - 797 = -88 kJ/mol